Bond strengths of CC(=O)c1cc(S)no1 (calculated, gas phase, 298.15 K, from a machine-learned potential, ±2 kJ/mol)

bond: radicals formed | bond dissociation enthalpy (kJ/mol)
C-C: [CH3] + O=[C]c1cc(S)no1 | 372.4
C-C: C[C]=O + Sc1c[c]on1 | 430.5
C-S: CC(=O)c1c[c]no1 + [SH] | 386.2
C-H: [CH2]C(=O)c1cc(S)no1 + [H] | 400.9
C-H: CC(=O)c1[c]c(S)no1 + [H] | 514.3
S-H: CC(=O)c1cc([S])no1 + [H] | 356.2